Computed bond strengths of NC(=O)COc1cccc(Cc2ccccc2)c1 (gas phase, 298.15 K, ±3 kJ/mol)

| bond | radicals formed | bond dissociation enthalpy (kJ/mol) |
| --- | --- | --- |
| N-H | [NH]C(=O)COc1cccc(Cc2ccccc2)c1 + hydrogen atom, [H] | 478.2 |
| C-H | NC(=O)COc1[c]ccc(Cc2ccccc2)c1 + hydrogen atom, [H] | 477.6 |
| C-H | NC(=O)COc1cc[c]c(Cc2ccccc2)c1 + hydrogen atom, [H] | 475.9 |
| C-H | NC(=O)COc1cccc(Cc2cc[c]cc2)c1 + hydrogen atom, [H] | 471.9 |
| C-H | NC(=O)COc1cccc(Cc2[c]cccc2)c1 + hydrogen atom, [H] | 471.4 |
| C-H | NC(=O)COc1c[c]cc(Cc2ccccc2)c1 + hydrogen atom, [H] | 471.2 |
| C-H | NC(=O)COc1cccc(Cc2c[c]ccc2)c1 + hydrogen atom, [H] | 470.4 |
| C-H | NC(=O)COc1[c]c(Cc2ccccc2)ccc1 + hydrogen atom, [H] | 469.0 |
| C-N | amino radical, [NH2] + O=[C]COc1cccc(Cc2ccccc2)c1 | 426.5 |
| C-O | NC(=O)C[O] + [c]1cccc(Cc2ccccc2)c1 | 426.2 |
| C-C | NC(=O)COc1c[c]ccc1 + benzyl radical, [CH2]c1ccccc1 | 383.7 |
| C-C | [CH2]c1cccc(OCC(N)=O)c1 + phenyl radical, [c]1ccccc1 | 382.4 |
| C-H | NC(=O)[CH]Oc1cccc(Cc2ccccc2)c1 + hydrogen atom, [H] | 381.9 |
| C-C | N[C]=O + [CH2]Oc1cccc(Cc2ccccc2)c1 | 360.3 |
| C-H | NC(=O)COc1cccc([CH]c2ccccc2)c1 + hydrogen atom, [H] | 347.2 |
| C-O | [CH2]C(N)=O + [O]c1cccc(Cc2ccccc2)c1 | 268.2 |